Calculated heats of reaction (gas phase, 298.15 K, ±1.8 to 5 kJ/mol)

reaction: type, reaction enthalpy (kJ/mol), Gibbs energy of reaction (kJ/mol)
CC(C)C(Br)NC(=O)c1ccccc1 + ClCl ⇌ CC(CCl)C(Br)NC(=O)c1ccccc1 + Cl: chlorination of a saturated carbon, -121, -117
NCNC(=O)c1cccc(C2CC2)c1 + ClCl ⇌ NCNC(=O)c1cc(Cl)cc(C2CC2)c1 + Cl: chlorination of the aromatic ring, -119, -117
COC(=N)CC(C)(C)C + C ⇌ CC(C)(C)C + COC(C)=N: exchange of groups with methane, 6, 1
CC(=O)NCC(=O)CC=O + OO ⇌ CC(=O)NCC(=O)CC(=O)O + O: oxidation of the C(=O)-H group with hydrogen peroxide, -368, -362
O=CC(=O)S + O ⇌ O=C(S)C(O)O: hydration of the carbonyl group, -36, 11
C#Cc1cc(OC)n[nH]1 + C ⇌ C#C + COc1cc(C)[nH]n1: exchange of groups with methane, 27, 24
CC(=O)NCOC(=O)c1cccc(C(F)(F)F)c1 + O[N+](=O)[O-] ⇌ CC(=O)NCOC(=O)c1cc([N+](=O)[O-])cc(C(F)(F)F)c1 + O: nitration of the aromatic ring with nitric acid, -114, -107
CCc1cnccc1NC(C)=O + O[N+](=O)[O-] ⇌ CCc1c(NC(C)=O)ccnc1[N+](=O)[O-] + O: nitration of the aromatic ring with nitric acid, -117, -110